## Electron affinities of radicals, computed (gas phase, 298.15 K, machine-learned potential, ±0.02 eV)

radical: anion | electron affinity (eV)
- [CH2]C(=O)c1ccnnc1: [CH2-]C(=O)c1ccnnc1 | 2.637